Computed vibrations (isolated molecules, harmonic):

**CS[C@H]1[C@@H](NN)CCCCN(CN)[C@@H]1O, C9H22N4OS**

Vibrational wavenumbers, cm⁻¹: 55, 66, 72, 86, 123, 131, 146, 159, 181, 212, 237, 248, 266, 266, 287, 318, 332, 337, 354, 366, 374, 442, 488, 508, 536, 580, 628, 693, 742, 748, 755, 804, 821, 843, 872, 914, 920, 930, 963, 970, 977, 1000, 1016, 1022, 1038, 1066, 1103, 1128, 1134, 1147, 1162, 1180, 1200, 1218, 1239, 1248, 1271, 1287, 1305, 1308, 1320, 1340, 1346, 1355, 1364, 1378, 1384, 1389, 1396, 1401, 1412, 1422, 1467, 1478, 1487, 1490, 1493, 1499, 1510, 1513, 1520, 1668, 1678, 3009, 3011, 3020, 3023, 3025, 3027, 3038, 3039, 3055, 3060, 3065, 3080, 3086, 3106, 3124, 3144, 3442, 3512, 3530, 3564, 3604, 3760
Zero-point energy: 207.9 kcal/mol
Entropy at 298.15 K (vibrations below 60 cm^-1 counted as 60): 543.2 J/(mol K)
Rotational constants (GHz): 0.665, 0.430, 0.345

**CS[C@H]1[C@H](NN)O[C@H]2C[C@H](/C=N\O)CC[C@]12C[C@@H]1CN1, C13H24N4O2S**

Vibrational wavenumbers, cm⁻¹: 34, 37, 45, 60, 76, 85, 96, 122, 127, 145, 165, 168, 178, 202, 212, 234, 262, 277, 309, 320, 341, 363, 376, 379, 414, 427, 456, 494, 497, 580, 597, 622, 636, 661, 713, 738, 762, 797, 812, 833, 855, 874, 882, 890, 912, 923, 927, 938, 953, 966, 975, 980, 984, 1003, 1008, 1037, 1062, 1069, 1080, 1116, 1120, 1128, 1135, 1146, 1155, 1172, 1174, 1188, 1203, 1218, 1255, 1259, 1268, 1275, 1282, 1290, 1306, 1322, 1326, 1333, 1334, 1352, 1358, 1362, 1366, 1374, 1377, 1384, 1395, 1407, 1425, 1458, 1470, 1486, 1489, 1492, 1505, 1513, 1516, 1520, 1675, 1705, 2942, 3017, 3019, 3047, 3047, 3053, 3055, 3070, 3072, 3082, 3104, 3118, 3127, 3129, 3136, 3156, 3157, 3158, 3221, 3456, 3511, 3515, 3571, 3847
Zero-point energy: 239.0 kcal/mol
Entropy at 298.15 K (vibrations below 60 cm^-1 counted as 60): 625.0 J/(mol K)
Rotational constants (GHz): 0.441, 0.222, 0.175

**CS[C@H]1[C@@H](NN)O[C@H]2C[C@H](/C=N\O)CC[C@@]12C[C@H]1CN1, C13H24N4O2S**

Vibrational wavenumbers, cm⁻¹: 24, 33, 44, 73, 90, 105, 112, 123, 147, 167, 170, 178, 195, 197, 217, 242, 256, 265, 303, 322, 340, 360, 372, 406, 409, 424, 456, 470, 530, 575, 591, 625, 669, 717, 741, 759, 769, 787, 801, 810, 826, 877, 878, 886, 906, 911, 923, 949, 961, 962, 971, 981, 986, 994, 998, 1033, 1037, 1056, 1080, 1081, 1090, 1120, 1142, 1144, 1169, 1172, 1184, 1200, 1207, 1226, 1260, 1265, 1285, 1287, 1295, 1298, 1314, 1324, 1329, 1340, 1345, 1352, 1354, 1357, 1372, 1379, 1386, 1390, 1401, 1415, 1420, 1462, 1471, 1475, 1482, 1488, 1501, 1513, 1516, 1520, 1678, 1706, 2946, 2998, 3013, 3036, 3038, 3038, 3041, 3055, 3056, 3067, 3102, 3113, 3125, 3126, 3132, 3151, 3158, 3164, 3218, 3465, 3514, 3539, 3569, 3844
Zero-point energy: 239.2 kcal/mol
Entropy at 298.15 K (vibrations below 60 cm^-1 counted as 60): 615.0 J/(mol K)
Rotational constants (GHz): 0.402, 0.254, 0.175

**CSC1[C@H](NO)[C@H]1NO, C4H10N2O2S**

Vibrational wavenumbers, cm⁻¹: 78, 96, 112, 134, 168, 179, 214, 242, 298, 316, 341, 356, 412, 513, 604, 732, 762, 842, 880, 919, 977, 985, 992, 1012, 1031, 1078, 1082, 1103, 1170, 1182, 1238, 1275, 1320, 1359, 1361, 1378, 1461, 1477, 1489, 1497, 1526, 3050, 3118, 3140, 3159, 3161, 3196, 3450, 3491, 3836, 3837
Zero-point energy: 96.7 kcal/mol
Entropy at 298.15 K (vibrations below 60 cm^-1 counted as 60): 427.5 J/(mol K)
Rotational constants (GHz): 1.855, 0.933, 0.675